Conformers, calculated (isolated molecules, atoms numbered as in the SMILES, hydrogens last, from a machine-learned potential, ±0.4 kJ/mol)

**C[C@H](CCCl)Cc1ccccc1**

{"conformer": "1", "shape": "C1-C2-C3-C4 178°; C2-C3-C4-Cl5 -58°; C1-C2-C6-C7 -61°; C2-C6-C7-C8 -72°", "delta_e_kj_per_mol": 0.00}
{"conformer": "2", "shape": "C1-C2-C3-C4 57°; C2-C3-C4-Cl5 60°; C1-C2-C6-C7 -175°; C2-C6-C7-C8 -110°", "delta_e_kj_per_mol": 0.14}
{"conformer": "3", "shape": "C1-C2-C3-C4 59°; C2-C3-C4-Cl5 61°; C1-C2-C6-C7 -63°; C2-C6-C7-C8 -70°", "delta_e_kj_per_mol": 0.15}
{"conformer": "4", "shape": "C1-C2-C3-C4 61°; C2-C3-C4-Cl5 62°; C1-C2-C6-C7 64°; C2-C6-C7-C8 92°", "delta_e_kj_per_mol": 2.14}
{"conformer": "5", "shape": "C1-C2-C3-C4 173°; C2-C3-C4-Cl5 -60°; C1-C2-C6-C7 64°; C2-C6-C7-C8 95°", "delta_e_kj_per_mol": 2.39}

**O=C1C[C@H](S)CCN1C(F)(F)F**

{"conformer": "1", "shape": "C3-C4-S5-H16 -62°; C7-N8-C9-F10 -151°", "delta_e_kj_per_mol": 0.00}
{"conformer": "2", "shape": "C3-C4-S5-H16 57°; C7-N8-C9-F10 -148°", "delta_e_kj_per_mol": 0.63}
{"conformer": "3", "shape": "C3-C4-S5-H16 66°; C7-N8-C9-F10 -84°", "delta_e_kj_per_mol": 9.04}
{"conformer": "4", "shape": "C3-C4-S5-H16 -64°; C7-N8-C9-F10 155°", "delta_e_kj_per_mol": 10.41}
{"conformer": "5", "shape": "C3-C4-S5-H16 -58°; C7-N8-C9-F10 24°", "delta_e_kj_per_mol": 12.61}

**N[C@H](C(=O)O[C@H]1CCCS[C@H]1F)c1ccn(/C=N\O)c1**

{"conformer": "1", "shape": "H21-N1-C2-C3 157°; N1-C2-C3-O4 -30°; C2-C3-O5-C6 171°; C3-O5-C6-C7 161°; N1-C2-C13-C14 -120°; O5 on C6 equatorial; F12 on C11 axial", "delta_e_kj_per_mol": 0.00}
{"conformer": "2", "shape": "H21-N1-C2-C3 -163°; N1-C2-C3-O4 20°; C2-C3-O5-C6 -176°; C3-O5-C6-C7 160°; N1-C2-C13-C14 49°; O5 on C6 equatorial; F12 on C11 axial", "delta_e_kj_per_mol": 1.49}
{"conformer": "3", "shape": "H21-N1-C2-C3 -62°; N1-C2-C3-O4 -129°; C2-C3-O5-C6 -179°; C3-O5-C6-C7 159°; N1-C2-C13-C14 53°; O5 on C6 equatorial; F12 on C11 axial", "delta_e_kj_per_mol": 5.46}
{"conformer": "4", "shape": "H21-N1-C2-C3 41°; N1-C2-C3-O4 -32°; C2-C3-O5-C6 172°; C3-O5-C6-C7 159°; N1-C2-C13-C14 61°", "delta_e_kj_per_mol": 12.89}
{"conformer": "5", "shape": "H21-N1-C2-C3 -153°; N1-C2-C3-O4 7°; C2-C3-O5-C6 177°; C3-O5-C6-C7 84°; N1-C2-C13-C14 -164°", "delta_e_kj_per_mol": 15.34}

**N[C@H](C(=O)O[C@@H]1CCCS[C@H]1F)c1ccn(/C=N\O)c1**

{"conformer": "1", "shape": "H21-N1-C2-C3 156°; N1-C2-C3-O4 -26°; C2-C3-O5-C6 166°; C3-O5-C6-C7 -75°; N1-C2-C13-C14 54°; O5 on C6 axial; F12 on C11 axial", "delta_e_kj_per_mol": 0.00}
{"conformer": "2", "shape": "H21-N1-C2-C3 158°; N1-C2-C3-O4 -21°; C2-C3-O5-C6 174°; C3-O5-C6-C7 -75°; N1-C2-C13-C14 -158°; O5 on C6 axial; F12 on C11 axial", "delta_e_kj_per_mol": 2.29}
{"conformer": "3", "shape": "H21-N1-C2-C3 180°; N1-C2-C3-O4 131°; C2-C3-O5-C6 -180°; C3-O5-C6-C7 -83°; N1-C2-C13-C14 56°; O5 on C6 axial; F12 on C11 axial", "delta_e_kj_per_mol": 5.84}
{"conformer": "4", "shape": "H21-N1-C2-C3 168°; N1-C2-C3-O4 -40°; C2-C3-O5-C6 175°; C3-O5-C6-C7 -157°; N1-C2-C13-C14 -94°; O5 on C6 axial; F12 on C11 axial", "delta_e_kj_per_mol": 6.21}
{"conformer": "5", "shape": "H21-N1-C2-C3 154°; N1-C2-C3-O4 -28°; C2-C3-O5-C6 173°; C3-O5-C6-C7 -82°; N1-C2-C13-C14 60°; O5 on C6 equatorial; F12 on C11 equatorial", "delta_e_kj_per_mol": 13.13}

**OC[C@H]1CC[C@H](O)C1**

{"conformer": "1", "shape": "H9-O1-C2-C3 68°; O1-C2-C3-C4 -59°; C5-C6-O7-H18 63°", "delta_e_kj_per_mol": 0.00}
{"conformer": "2", "shape": "H9-O1-C2-C3 -178°; O1-C2-C3-C4 180°; C5-C6-O7-H18 -170°", "delta_e_kj_per_mol": 0.46}
{"conformer": "3", "shape": "H9-O1-C2-C3 -179°; O1-C2-C3-C4 -180°; C5-C6-O7-H18 62°", "delta_e_kj_per_mol": 1.67}
{"conformer": "4", "shape": "H9-O1-C2-C3 59°; O1-C2-C3-C4 60°; C5-C6-O7-H18 -178°", "delta_e_kj_per_mol": 2.23}
{"conformer": "5", "shape": "H9-O1-C2-C3 72°; O1-C2-C3-C4 -66°; C5-C6-O7-H18 176°", "delta_e_kj_per_mol": 4.65}

**OC[C@H]1CC[C@@H](O)C1**

{"conformer": "1", "shape": "H9-O1-C2-C3 -175°; O1-C2-C3-C4 -61°; C5-C6-O7-H18 81°; hydrogen bond O7-H···O1 1.95 Å", "delta_e_kj_per_mol": 0.00}
{"conformer": "2", "shape": "H9-O1-C2-C3 -56°; O1-C2-C3-C4 -46°; C5-C6-O7-H18 -60°; hydrogen bond O1-H···O7 1.88 Å", "delta_e_kj_per_mol": 4.65}
{"conformer": "3", "shape": "H9-O1-C2-C3 178°; O1-C2-C3-C4 -56°; C5-C6-O7-H18 59°; hydrogen bond O7-H···O1 1.93 Å", "delta_e_kj_per_mol": 7.75}
{"conformer": "4", "shape": "H9-O1-C2-C3 179°; O1-C2-C3-C4 177°; C5-C6-O7-H18 173°", "delta_e_kj_per_mol": 9.10}
{"conformer": "5", "shape": "H9-O1-C2-C3 67°; O1-C2-C3-C4 173°; C5-C6-O7-H18 -61°", "delta_e_kj_per_mol": 9.84}